**Computed electron affinities of radicals (gas phase, 298.15 K, ±0.7 kcal/mol)**

| radical | anion | electron affinity (kcal/mol) |
| --- | --- | --- |
| COC(=O)C1NCCC1C[N]c1nc(SC)oc1O | COC(=O)C1NCCC1C[N-]c1nc(SC)oc1O | 32.9 |
| COC(=O)[C]1Cc2ccccc2N(CSc2noc(C)c2F)CO1 | COC(=O)[C-]1Cc2ccccc2N(CSc2noc(C)c2F)CO1 | 36.4 |
| COC(=O)C1NCCC1CNc1nc(SC)oc1[O] | COC(=O)C1NCCC1CNc1nc(SC)oc1[O-] | 37.8 |
| COC(=O)[C]1CSCC(P(C)C)C1 | COC(=O)[C-]1CSCC(P(C)C)C1 | 42.1 |
| COC(=O)[C]1NC(C)(C(=O)Nc2ncon2)SCCC1C | COC(=O)[C-]1NC(C)(C(=O)Nc2ncon2)SCCC1C | 50.9 |
| COC(=O)C1[N]C(C)(C(=O)Nc2ncon2)SCCC1C | COC(=O)C1[N-]C(C)(C(=O)Nc2ncon2)SCCC1C | 55.7 |
| COC(=O)C1NC(C)(C(=O)[N]c2ncon2)SCCC1C | COC(=O)C1NC(C)(C(=O)[N-]c2ncon2)SCCC1C | 83.7 |